**Vibrations (computed, isolated molecules, harmonic)**

N#C/C=C/C(F)(F)F, C4H2F3N

Harmonic vibrations (cm^-1): 82, 118, 132, 258, 348, 385, 480, 485, 577, 592, 695, 858, 886, 982, 1010, 1185, 1197, 1302, 1322, 1341, 1710, 2285, 3213, 3219
Zero-point energy: 35.3 kcal/mol
Entropy at 298.15 K (vibrations below 60 cm^-1 counted as 60): 359.7 J/(mol K)
Rotational constants (GHz): 5.258, 0.979, 0.964

N#C/C=C/c1ccc(C#N)cc1, C10H6N2

Harmonic vibrations (cm^-1): 24, 68, 86, 133, 155, 232, 269, 343, 403, 415, 478, 503, 536, 551, 561, 656, 732, 750, 827, 847, 865, 871, 973, 990, 994, 1020, 1038, 1132, 1199, 1225, 1235, 1293, 1326, 1331, 1357, 1443, 1548, 1605, 1657, 1676, 2274, 2282, 3173, 3190, 3196, 3204, 3215, 3216
Zero-point energy: 81.6 kcal/mol
Entropy at 298.15 K (vibrations below 60 cm^-1 counted as 60): 424.6 J/(mol K)
Rotational constants (GHz): 4.977, 0.357, 0.333

N#C/C=C/c1ccc([N+](=O)[O-])cc1, C9H6N2O2

Harmonic vibrations (cm^-1): 22, 54, 69, 88, 147, 198, 255, 304, 333, 413, 439, 461, 509, 530, 536, 640, 686, 694, 760, 837, 841, 846, 880, 881, 980, 996, 997, 1020, 1033, 1124, 1134, 1203, 1232, 1297, 1324, 1347, 1354, 1384, 1443, 1536, 1587, 1646, 1650, 1677, 2274, 3174, 3193, 3199, 3207, 3238, 3238
Zero-point energy: 84.2 kcal/mol
Entropy at 298.15 K (vibrations below 60 cm^-1 counted as 60): 443.3 J/(mol K)
Rotational constants (GHz): 3.627, 0.302, 0.279